## Computed bond dissociation enthalpies of CC(C)CC1CC1 (isolated molecules, 298.15 K, machine-learned potential, ±0.4 kcal/mol)

bond	radicals formed	bond dissociation enthalpy (kcal/mol)
C-C	C[CH]C + [CH2]C1CC1	84.7
C-C	[CH3] + C[CH]CC1CC1	88.2
C-H	C[C](C)CC1CC1 + [H]	97.0
C-H	CC(C)[CH]C1CC1 + [H]	97.2
C-C	[CH2]C(C)C + [CH]1CC1	98.2
C-H	[CH2]C(C)CC1CC1 + [H]	101.8
C-H	CC(C)C[C]1CC1 + [H]	105.7
C-H	CC(C)CC1[CH]C1 + [H]	108.7